Calculated enthalpies of homolysis of CC(C)C1CC(c2ccccc2)CO1 (isolated molecules, 298.15 K, machine-learned potential, ±2 kJ/mol)

{"bond": "C-C", "radicals_formed": "[CH3] + C[CH]C1CC(c2ccccc2)CO1", "enthalpy_of_homolysis_kj_per_mol": 374.7}
{"bond": "C-C", "radicals_formed": "C[CH]C + [CH]1CC(c2ccccc2)CO1", "enthalpy_of_homolysis_kj_per_mol": 354.4}
{"bond": "C-C", "radicals_formed": "CC(C)C1C[CH]CO1 + [c]1ccccc1", "enthalpy_of_homolysis_kj_per_mol": 421.2}
{"bond": "C-H", "radicals_formed": "[CH2]C(C)C1CC(c2ccccc2)CO1 + [H]", "enthalpy_of_homolysis_kj_per_mol": 426.1}
{"bond": "C-H", "radicals_formed": "C[C](C)C1CC(c2ccccc2)CO1 + [H]", "enthalpy_of_homolysis_kj_per_mol": 409.0}
{"bond": "C-H", "radicals_formed": "CC(C)[C]1CC(c2ccccc2)CO1 + [H]", "enthalpy_of_homolysis_kj_per_mol": 392.0}
{"bond": "C-H", "radicals_formed": "CC(C)C1[CH]C(c2ccccc2)CO1 + [H]", "enthalpy_of_homolysis_kj_per_mol": 411.3}
{"bond": "C-H", "radicals_formed": "CC(C)C1C[C](c2ccccc2)CO1 + [H]", "enthalpy_of_homolysis_kj_per_mol": 354.8}
{"bond": "C-H", "radicals_formed": "CC(C)C1CC(c2[c]cccc2)CO1 + [H]", "enthalpy_of_homolysis_kj_per_mol": 469.6}
{"bond": "C-H", "radicals_formed": "CC(C)C1CC(c2c[c]ccc2)CO1 + [H]", "enthalpy_of_homolysis_kj_per_mol": 470.4}
{"bond": "C-H", "radicals_formed": "CC(C)C1CC(c2cc[c]cc2)CO1 + [H]", "enthalpy_of_homolysis_kj_per_mol": 472.3}
{"bond": "C-H", "radicals_formed": "CC(C)C1CC(c2ccccc2)[CH]O1 + [H]", "enthalpy_of_homolysis_kj_per_mol": 390.4}